Calculated heats of reaction (gas phase, 298.15 K, ±0.04 eV)

reaction: ΔH (eV) | Gibbs energy of reaction (eV) | log10 K
NC(=O)CC(=O)OC(=O)Cc1ccc(F)cc1 + chlorine, ClCl → NC(=O)C(Cl)C(=O)OC(=O)Cc1ccc(F)cc1 + hydrogen chloride, Cl: -0.983 | -0.946 | 16.0
NC(=O)CC(=O)OC(=O)Cc1ccc(F)cc1 + methane, C → CCc1ccc(F)cc1 + NC(=O)CC(=O)OC=O: 0.349 | 0.180 | -3.0
CCCNc1cccc(C(C)=O)c1 + hydrogen, [H][H] → CCCNc1cccc(C(C)O)c1: -0.507 | -0.135 | 2.3
CCCNc1cccc(C(C)=O)c1 + nitric acid, O[N+](=O)[O-] → CCCNc1ccc([N+](=O)[O-])c(C(C)=O)c1 + water, O: -1.174 | -1.138 | 19.2